Computed positions (Å), molecules relaxed and distorted. Atoms in the order of the SMILES, hydrogens last

N#Cc1ccc(/C=C/C=N/C=O)cc1:

Relaxed:
{"atoms": ["N", "C", "C", "C", "C", "C", "C", "C", "C", "N", "C", "O", "C", "C", "H", "H", "H", "H", "H", "H", "H", "H"],
 "positions": [[-4.082, 1.611, -4.216], [-3.359, 1.257, -3.384], [-2.462, 0.818, -2.355], [-2.939, 0.053, -1.293], [-2.061, -0.367, -0.305], [-0.704, -0.031, -0.354], [0.172, -0.494, 0.719], [1.463, -0.167, 0.898], [2.211, -0.687, 2.021], [3.444, -0.387, 2.198], [4.04, -0.901, 3.364], [3.528, -0.894, 4.456], [-0.24, 0.735, -1.431], [-1.106, 1.158, -2.423], [-3.986, -0.208, -1.246], [-2.429, -0.961, 0.52], [-0.288, -1.16, 1.443], [1.995, 0.501, 0.233], [1.688, -1.351, 2.714], [5.058, -1.27, 3.193], [0.805, 0.998, -1.501], [-0.746, 1.747, -3.253]]}

7.311 eV higher:
{"atoms": ["N", "C", "C", "C", "C", "C", "C", "C", "C", "N", "C", "O", "C", "C", "H", "H", "H", "H", "H", "H", "H", "H"],
 "positions": [[-4.139, 1.53, -4.163], [-3.181, 1.307, -3.375], [-2.362, 0.775, -2.385], [-2.761, 0.057, -1.33], [-2.059, -0.503, -0.256], [-0.602, -0.06, -0.245], [0.319, -0.438, 0.69], [1.418, -0.166, 0.894], [2.217, -0.745, 1.98], [3.53, -0.29, 2.178], [4.046, -0.844, 3.386], [3.563, -0.935, 4.498], [-0.353, 0.826, -1.469], [-1.094, 1.015, -2.586], [-4.067, -0.188, -1.139], [-2.313, -0.959, 0.438], [-0.225, -1.153, 1.501], [1.981, 0.565, 0.307], [1.718, -1.395, 2.696], [5.195, -1.226, 3.162], [0.693, 1.095, -1.501], [-0.915, 1.689, -3.303]]}

C=C[C@@H](OC(=O)CCOC)C(=C)C:

2.161 eV higher:
{"atoms": ["C", "C", "C", "O", "C", "O", "C", "C", "O", "C", "C", "C", "C", "H", "H", "H", "H", "H", "H", "H", "H", "H", "H", "H", "H", "H", "H", "H", "H"],
 "positions": [[2.444, -0.149, 2.08], [1.284, -0.106, 2.48], [-0.037, -0.16, 1.671], [0.358, -0.41, 0.317], [-0.392, 0.152, -0.673], [-1.345, 0.899, -0.342], [0.045, -0.282, -1.96], [-0.326, 0.696, -3.009], [0.677, 1.799, -2.713], [0.355, 2.892, -3.576], [-0.882, -1.235, 2.159], [-2.165, -0.908, 2.633], [-0.473, -2.603, 2.096], [3.26, -0.209, 2.769], [2.677, -0.304, 1.025], [1.03, 0.065, 3.671], [-0.516, 0.827, 1.781], [1.089, -0.542, -1.906], [-0.561, -1.275, -2.133], [-0.066, 0.383, -3.923], [-1.299, 1.041, -2.968], [1.1, 3.69, -3.321], [-0.611, 3.253, -3.381], [0.481, 2.641, -4.677], [-2.503, 0.099, 2.586], [-2.784, -1.667, 2.961], [-0.14, -2.85, 1.107], [0.461, -2.695, 2.841], [-1.219, -3.314, 2.498]]}

Relaxed:
{"atoms": ["C", "C", "C", "O", "C", "O", "C", "C", "O", "C", "C", "C", "C", "H", "H", "H", "H", "H", "H", "H", "H", "H", "H", "H", "H", "H", "H", "H", "H"],
 "positions": [[2.486, -0.185, 2.085], [1.242, -0.064, 2.541], [-0.003, -0.128, 1.711], [0.376, -0.395, 0.347], [-0.42, 0.132, -0.602], [-1.366, 0.841, -0.378], [0.009, -0.319, -1.974], [-0.244, 0.75, -3.008], [0.664, 1.799, -2.766], [0.392, 2.917, -3.579], [-0.947, -1.207, 2.188], [-2.165, -0.878, 2.62], [-0.435, -2.614, 2.151], [3.327, -0.119, 2.759], [2.686, -0.345, 1.036], [1.06, 0.093, 3.599], [-0.52, 0.831, 1.741], [1.06, -0.6, -1.959], [-0.574, -1.212, -2.213], [-0.099, 0.347, -4.017], [-1.274, 1.112, -2.923], [1.129, 3.678, -3.34], [-0.61, 3.309, -3.382], [0.469, 2.662, -4.64], [-2.505, 0.147, 2.605], [-2.85, -1.63, 2.987], [-0.152, -2.891, 1.135], [0.457, -2.721, 2.769], [-1.192, -3.31, 2.504]]}

CC[C@@H](C)N[N+](=O)[O-]:

Relaxed:
{"atoms": ["C", "C", "C", "C", "N", "N", "O", "O", "H", "H", "H", "H", "H", "H", "H", "H", "H", "H"],
 "positions": [[1.143, -0.388, 1.935], [1.162, 0.324, 0.59], [-0.199, 0.387, -0.088], [-0.182, 1.256, -1.336], [-0.597, -0.992, -0.388], [-1.885, -1.191, -0.842], [-2.738, -0.4, -0.483], [-2.061, -2.183, -1.532], [0.466, 0.115, 2.624], [0.808, -1.418, 1.831], [2.136, -0.395, 2.383], [1.511, 1.35, 0.714], [1.874, -0.158, -0.088], [-0.937, 0.764, 0.617], [0.575, 0.902, -2.037], [0.057, 2.286, -1.072], [-1.151, 1.25, -1.831], [0.017, -1.513, -0.999]]}

0.877 eV higher:
{"atoms": ["C", "C", "C", "C", "N", "N", "O", "O", "H", "H", "H", "H", "H", "H", "H", "H", "H", "H"],
 "positions": [[1.127, -0.339, 1.919], [1.194, 0.3, 0.521], [-0.257, 0.331, -0.111], [-0.162, 1.275, -1.342], [-0.611, -1.0, -0.444], [-1.817, -1.217, -0.867], [-2.768, -0.385, -0.452], [-2.066, -2.233, -1.476], [0.459, 0.14, 2.616], [0.904, -1.443, 1.796], [2.11, -0.382, 2.389], [1.455, 1.341, 0.754], [1.939, -0.201, -0.076], [-0.998, 0.733, 0.606], [0.546, 0.886, -2.014], [0.032, 2.313, -1.127], [-1.126, 1.192, -1.908], [0.015, -1.494, -1.013]]}

C#CC[C@@H]1O[C@H]1C(F)F:

Relaxed:
{"atoms": ["C", "C", "C", "C", "O", "C", "C", "F", "F", "H", "H", "H", "H", "H", "H"],
 "positions": [[0.992, 2.914, -0.673], [1.286, 1.76, -0.498], [1.595, 0.35, -0.263], [0.49, -0.32, 0.51], [0.481, -1.747, 0.47], [-0.574, -1.039, -0.181], [-1.909, -1.198, 0.468], [-2.473, -2.37, 0.085], [-2.734, -0.203, 0.054], [0.74, 3.932, -0.836], [1.732, -0.171, -1.211], [2.529, 0.263, 0.294], [0.274, 0.1, 1.487], [-0.579, -1.086, -1.264], [-1.85, -1.185, 1.556]]}

1.107 eV higher:
{"atoms": ["C", "C", "C", "C", "O", "C", "C", "F", "F", "H", "H", "H", "H", "H", "H"],
 "positions": [[0.915, 2.859, -0.609], [1.351, 1.705, -0.486], [1.623, 0.272, -0.265], [0.552, -0.224, 0.542], [0.415, -1.746, 0.435], [-0.565, -1.073, -0.173], [-1.845, -1.215, 0.492], [-2.47, -2.376, 0.1], [-2.733, -0.273, 0.094], [0.85, 3.953, -0.824], [1.727, -0.221, -1.168], [2.519, 0.209, 0.294], [0.276, 0.082, 1.47], [-0.546, -1.117, -1.298], [-1.82, -1.23, 1.512]]}

O=C(CB(O)O)[C@@H](O)Cl:

Relaxed:
{"atoms": ["O", "C", "C", "B", "O", "O", "C", "O", "Cl", "H", "H", "H", "H", "H", "H"],
 "positions": [[0.075, -0.881, 2.108], [0.105, -0.09, 1.195], [-1.055, 0.207, 0.297], [-1.145, -0.775, -0.955], [-0.109, -1.006, -1.802], [-2.336, -1.385, -1.183], [1.414, 0.662, 0.945], [1.685, 0.682, -0.419], [1.206, 2.331, 1.578], [-0.975, 1.23, -0.077], [-1.965, 0.11, 0.883], [0.676, -0.501, -1.566], [-2.304, -1.937, -1.968], [2.21, 0.214, 1.533], [2.519, 1.137, -0.57]]}

0.177 eV higher:
{"atoms": ["O", "C", "C", "B", "O", "O", "C", "O", "Cl", "H", "H", "H", "H", "H", "H"],
 "positions": [[0.075, -0.881, 2.108], [0.105, -0.09, 1.195], [-1.055, 0.207, 0.297], [-1.145, -0.775, -0.955], [-0.109, -1.006, -1.802], [-2.336, -1.385, -1.183], [1.414, 0.662, 0.945], [1.685, 0.682, -0.419], [1.206, 2.331, 1.578], [-0.975, 1.23, -0.077], [-1.965, 0.11, 0.883], [0.676, -0.501, -1.566], [-2.306, -1.893, -1.906], [2.21, 0.214, 1.533], [2.519, 1.137, -0.57]]}

CC#C/N=C/C=C/B(O)O:

Relaxed:
{"atoms": ["C", "C", "C", "N", "C", "C", "C", "B", "O", "O", "H", "H", "H", "H", "H", "H", "H", "H"],
 "positions": [[0.674, 4.566, 2.048], [0.476, 3.388, 1.211], [0.312, 2.409, 0.52], [0.133, 1.399, -0.349], [0.019, 0.201, 0.112], [-0.175, -0.916, -0.789], [-0.287, -2.183, -0.35], [-0.481, -3.394, -1.307], [-0.564, -3.149, -2.648], [-0.553, -4.636, -0.742], [-0.164, 5.254, 1.941], [0.761, 4.296, 3.099], [1.579, 5.095, 1.755], [0.065, -0.007, 1.182], [-0.225, -0.682, -1.846], [-0.227, -2.359, 0.72], [-0.678, -3.921, -3.203], [-0.666, -5.362, -1.356]]}

7.627 eV higher:
{"atoms": ["C", "C", "C", "N", "C", "C", "C", "B", "O", "O", "H", "H", "H", "H", "H", "H", "H", "H"],
 "positions": [[0.566, 4.554, 2.017], [0.516, 3.611, 1.076], [0.357, 2.411, 0.438], [0.063, 1.437, -0.301], [-0.004, 0.242, 0.138], [-0.121, -0.867, -0.717], [-0.445, -2.19, -0.431], [-0.487, -3.258, -1.353], [-0.484, -3.11, -2.775], [-0.59, -4.835, -0.737], [-0.145, 5.143, 1.938], [0.845, 4.445, 3.281], [1.687, 5.122, 1.841], [0.02, -0.011, 1.087], [-0.219, -0.497, -1.778], [-0.439, -2.495, 0.716], [-0.621, -3.906, -3.328], [-0.633, -5.457, -1.138]]}